Computed reaction enthalpies from bond strengths (gas phase, 298.15 K, bond dissociation enthalpies in kJ/mol, ±2 kJ/mol):

C=Cc1cccc(CN)c1Cl + CCl -> C=CC + NCc1cccc(Cl)c1Cl
Broken: C-C in C=Cc1cccc(CN)c1Cl 487.3, C-Cl in CCl 349.7
Formed: C-C in C=CC 423.0, C-Cl in NCc1cccc(Cl)c1Cl 402.2
ΔH = 837.0 - 825.2 = 11.8 kJ/mol

C=Cc1cccc(Cl)c1OC + ClCl -> Cl + C=Cc1cc(Cl)cc(Cl)c1OC
Broken: H-C in C=Cc1cccc(Cl)c1OC 473.7, Cl-Cl in ClCl 242.0
Formed: H-Cl in Cl 431.1, C-Cl in C=Cc1cc(Cl)cc(Cl)c1OC 404.0
ΔH = 715.7 - 835.1 = -119.4 kJ/mol